Electron affinities of radicals (computed, isolated molecules, 298.15 K, ±2 kJ/mol):

| radical | anion | electron affinity (kJ/mol) |
| --- | --- | --- |
| CC(C)C1CO[C](C(=O)O)C1 | CC(C)C1CO[C-](C(=O)O)C1 | 110 |
| [CH2]C(=O)c1csc(C(C)(C)C)n1 | [CH2-]C(=O)c1csc(C(C)(C)C)n1 | 196 |